## Calculated electron affinities of radicals (gas phase, 298.15 K, from a machine-learned potential, ±0.4 kcal/mol)

| radical | anion | electron affinity (kcal/mol) |
| --- | --- | --- |
| [O]Cn1ccnn1 | [O-]Cn1ccnn1 | 71.2 |